Conformers, calculated (isolated molecules, atoms numbered as in the SMILES, hydrogens last, from a machine-learned potential, ±0.1 kcal/mol)

OC[C@H]1CC[C@H]2CO[C@@H](CO)[C@H]3CCC[C@]123:

conformer,shape,energy above the lowest (kcal/mol)
1,H17-O1-C2-C3 -57°; O1-C2-C3-C4 -52°; O8-C9-C10-O11 -64°; C9-C10-O11-H31 59°; hydrogen bond O1-H···O8 1.82 Å,0.00
2,H17-O1-C2-C3 -41°; O1-C2-C3-C4 -42°; O8-C9-C10-O11 -62°; C9-C10-O11-H31 59°; hydrogen bond O1-H···O8 1.80 Å,1.65
3,H17-O1-C2-C3 -169°; O1-C2-C3-C4 168°; O8-C9-C10-O11 -54°; C9-C10-O11-H31 44°; hydrogen bond O11-H···O8 2.21 Å,2.49
4,H17-O1-C2-C3 -39°; O1-C2-C3-C4 -43°; O8-C9-C10-O11 -163°; C9-C10-O11-H31 -175°; hydrogen bond O1-H···O8 1.80 Å,3.28
5,H17-O1-C2-C3 -176°; O1-C2-C3-C4 158°; O8-C9-C10-O11 -63°; C9-C10-O11-H31 51°,4.16

OC[C@H]1c2cc(O)c(F)cc2CC[C@H]1C#C[C@H]1CCCCO1:

conformer,shape,energy above the lowest (kcal/mol)
1,H23-O1-C2-C3 -66°; O1-C2-C3-C4 63°; C5-C6-O7-H28 -179°; C16 on C17 equatorial,0.00
2,H23-O1-C2-C3 75°; O1-C2-C3-C4 71°; C5-C6-O7-H28 180°; C16 on C17 equatorial,1.60
3,H23-O1-C2-C3 -69°; O1-C2-C3-C4 61°; C5-C6-O7-H28 0°; C16 on C17 equatorial,2.48
4,H23-O1-C2-C3 162°; O1-C2-C3-C4 142°; C5-C6-O7-H28 -180°; C16 on C17 equatorial,2.89
5,H23-O1-C2-C3 -56°; O1-C2-C3-C4 73°; C5-C6-O7-H28 179°; C16 on C17 equatorial,3.28

OC[C@H]1c2cc(O)c(F)cc2CC[C@H]1C#C[C@@H]1CCCCO1:

conformer,shape,energy above the lowest (kcal/mol)
1,H23-O1-C2-C3 84°; O1-C2-C3-C4 -173°; C5-C6-O7-H28 180°; C16 on C17 axial,0.00
2,H23-O1-C2-C3 -175°; O1-C2-C3-C4 81°; C5-C6-O7-H28 -179°; C16 on C17 equatorial,1.77
3,H23-O1-C2-C3 64°; O1-C2-C3-C4 76°; C5-C6-O7-H28 -180°; C16 on C17 axial,1.84
4,H23-O1-C2-C3 67°; O1-C2-C3-C4 76°; C5-C6-O7-H28 -180°; C16 on C17 equatorial,2.33
5,H23-O1-C2-C3 -55°; O1-C2-C3-C4 -48°; C5-C6-O7-H28 4°; C16 on C17 axial,2.81

OC[C@H]1c2nnsc2C[C@@H]1O:

conformer,shape,energy above the lowest (kcal/mol)
1,H12-O1-C2-C3 178°; O1-C2-C3-C4 -172°; C9-C10-O11-H19 -176°; hydrogen bond O11-H···O1 2.23 Å,0.00
2,H12-O1-C2-C3 73°; O1-C2-C3-C4 -59°; C9-C10-O11-H19 -179°,1.94
3,H12-O1-C2-C3 -176°; O1-C2-C3-C4 179°; C9-C10-O11-H19 -180°,2.31
4,H12-O1-C2-C3 -50°; O1-C2-C3-C4 67°; C9-C10-O11-H19 -66°,2.54
5,H12-O1-C2-C3 -49°; O1-C2-C3-C4 66°; C9-C10-O11-H19 66°,2.76

OC/C=C/[C@]12CCNC[C@H]1CCS[C@H]2NO:

conformer,shape,energy above the lowest (kcal/mol)
1,H17-O1-C2-C3 70°; O1-C2-C3-C4 114°; C3-C4-C5-C6 -16°; S13-C14-N15-O16 -78°; C14-N15-O16-H36 113°; C4 on C5 axial; C14 on C5 equatorial; C11 on C10 axial; C4 on C5 equatorial; C6 on C5 axial; C9 on C10 equatorial; N15 on C14 equatorial,0.00
2,H17-O1-C2-C3 -68°; O1-C2-C3-C4 -117°; C3-C4-C5-C6 -16°; S13-C14-N15-O16 -81°; C14-N15-O16-H36 112°; C4 on C5 axial; C14 on C5 equatorial; C11 on C10 axial; C4 on C5 equatorial; C6 on C5 axial; C9 on C10 equatorial; N15 on C14 equatorial,0.05
3,H17-O1-C2-C3 -52°; O1-C2-C3-C4 112°; C3-C4-C5-C6 -15°; S13-C14-N15-O16 53°; C14-N15-O16-H36 124°; C4 on C5 axial; C14 on C5 equatorial; C11 on C10 axial; C4 on C5 equatorial; C6 on C5 axial; C9 on C10 equatorial; N15 on C14 equatorial,0.71
4,H17-O1-C2-C3 -169°; O1-C2-C3-C4 -119°; C3-C4-C5-C6 167°; S13-C14-N15-O16 176°; C14-N15-O16-H36 113°; C4 on C5 axial; C14 on C5 equatorial; C11 on C10 axial; C4 on C5 equatorial; C6 on C5 axial; C9 on C10 equatorial; N15 on C14 equatorial,3.28
5,H17-O1-C2-C3 61°; O1-C2-C3-C4 8°; C3-C4-C5-C6 106°; S13-C14-N15-O16 -70°; C14-N15-O16-H36 88°; C4 on C5 equatorial; C14 on C5 axial; C11 on C10 equatorial; C4 on C5 axial; C6 on C5 equatorial; C9 on C10 axial; N15 on C14 axial,3.49

OC/C=C/[C@]12CCNC[C@H]1CCS[C@@H]2NO:

conformer,shape,energy above the lowest (kcal/mol)
1,H17-O1-C2-C3 64°; O1-C2-C3-C4 5°; C3-C4-C5-C6 139°; S13-C14-N15-O16 73°; C14-N15-O16-H36 -92°; C4 on C5 axial; C14 on C5 equatorial; C11 on C10 axial; C4 on C5 equatorial; C6 on C5 axial; C9 on C10 equatorial; N15 on C14 axial,0.00
2,H17-O1-C2-C3 179°; O1-C2-C3-C4 1°; C3-C4-C5-C6 -38°; S13-C14-N15-O16 72°; C14-N15-O16-H36 -93°; C4 on C5 axial; C14 on C5 equatorial; C11 on C10 axial; C4 on C5 equatorial; C6 on C5 axial; C9 on C10 equatorial; N15 on C14 axial,0.13
3,H17-O1-C2-C3 -66°; O1-C2-C3-C4 -112°; C3-C4-C5-C6 139°; S13-C14-N15-O16 73°; C14-N15-O16-H36 -92°; C4 on C5 axial; C14 on C5 equatorial; C11 on C10 axial; C4 on C5 equatorial; C6 on C5 axial; C9 on C10 equatorial; N15 on C14 axial,0.66
4,H17-O1-C2-C3 -53°; O1-C2-C3-C4 113°; C3-C4-C5-C6 -22°; S13-C14-N15-O16 -64°; C14-N15-O16-H36 -132°; C4 on C5 axial; C14 on C5 equatorial; C11 on C10 axial; C4 on C5 equatorial; C6 on C5 axial; C9 on C10 equatorial; N15 on C14 axial,1.43
5,H17-O1-C2-C3 180°; O1-C2-C3-C4 -2°; C3-C4-C5-C6 -23°; S13-C14-N15-O16 -66°; C14-N15-O16-H36 -128°; C4 on C5 axial; C14 on C5 equatorial; C11 on C10 axial; C4 on C5 equatorial; C6 on C5 axial; C9 on C10 equatorial; N15 on C14 axial,2.60